Binding of pairs of molecules, computed (isolated molecules, best geometry found, against the relaxed molecules far apart, from a machine-learned potential, ±0.1 kcal/mol)

| pair | binding energy (kcal/mol) |
| --- | --- |
| CC(C)C(=O)O with CC (ethane) | 1.9 |
| CCC(=N)CCl with CC (ethane) | 2.0 |
| CC(C)CO with CC (ethane) | 2.2 |
| CC[C@@H](C)S with O (water) | 4.8 |
| C#CC[C@@H]1C=N1 with CC=O (acetaldehyde) | 5.3 |
| [SH-] (hydrosulfide) with CC(C)(C)C (neopentane) | 7.3 |
| CC(=O)SC[SiH3] with CC(=O)O (acetic acid) | 8.7 |
| [C-]#N (cyanide) with CBr (bromomethane) | 10.7 |
| N (ammonia) with CC(=O)O (acetic acid) | 11.0 |
| [OH3+] (hydronium) with ClCl (chlorine) | 12.7 |
| O=C1C[C@@H]([SiH3])N1 with CC(N)=O (acetamide) | 14.9 |
| O=C(O)CO with NC=O (formamide) | 16.5 |